Calculated reaction enthalpies from bond strengths (gas phase, 298.15 K, bond dissociation enthalpies in kJ/mol, machine-learned potential, ±2 kJ/mol):

CCc1cc(OC(C)=O)on1 + hydrogen chloride (Cl) -> acetyl chloride (CC(=O)Cl) + CCc1cc(O)on1
Broken: C-O in CCc1cc(OC(C)=O)on1 271, Cl-H in hydrogen chloride (Cl) 431
Formed: C-Cl in acetyl chloride (CC(=O)Cl) 352, O-H in CCc1cc(O)on1 326
ΔH = 702 - 678 = 24 kJ/mol